# Bond lengths and angles (calculated, isolated molecules, atoms numbered as in the SMILES, hydrogens last)

## O=[N+]([O-])[C@]1(F)CCC[C@@H]1NS(=O)(=O)c1nccnn1

bond: length (Å)
O1=N2: 1.224
N2-O3: 1.210
N2-C4: 1.516
C4-F5: 1.357
C4-C6: 1.533
C6-C7: 1.532
C7-C8: 1.524
C8-C9: 1.527
C9-N10: 1.441
N10-S11: 1.615
S11=O12: 1.421
S11=O13: 1.421
S11-C14: 1.796
C14:N15: 1.330
N15:C16: 1.324
C16:C17: 1.393
C17:N18: 1.330
N18:N19: 1.332
C9-C4: 1.551
N19:C14: 1.325
C6-H20: 1.087
C6-H21: 1.089
C7-H22: 1.087
C7-H23: 1.091
C8-H24: 1.087
C8-H25: 1.091
C9-H26: 1.091
N10-H27: 1.009
C16-H28: 1.082
C17-H29: 1.080

angle: value (degrees)
O1-N2-O3: 126.1
O1-N2-C4: 115.2
O3-N2-C4: 118.6
N2-C4-F5: 106.4
N2-C4-C6: 108.1
N2-C4-C9: 113.3
F5-C4-C6: 112.0
F5-C4-C9: 110.9
C6-C4-C9: 106.2
C4-C6-C7: 105.0
C6-C7-C8: 103.1
C7-C8-C9: 102.5
C8-C9-N10: 114.2
C8-C9-C4: 104.3

## O=[N+]([O-])[C@]1(F)CCNS1

bond: length (Å)
O1=N2: 1.211
N2-O3: 1.221
N2-C4: 1.531
C4-F5: 1.348
C4-C6: 1.525
C6-C7: 1.534
C7-N8: 1.463
N8-S9: 1.700
S9-C4: 1.822
C6-H10: 1.087
C6-H11: 1.088
C7-H12: 1.088
C7-H13: 1.088
N8-H14: 1.015

angle: value (degrees)
O1-N2-O3: 126.6
O1-N2-C4: 118.2
O3-N2-C4: 115.2
N2-C4-F5: 106.3
N2-C4-C6: 110.9
N2-C4-S9: 109.6
F5-C4-C6: 113.0
F5-C4-S9: 110.6
C6-C4-S9: 106.5
C4-C6-C7: 106.7
C6-C7-N8: 107.4
C7-N8-S9: 105.8
N8-S9-C4: 94.4

## O=[N+]([O-])[C@]1(/N=N/c2nnno2)[C@@H](S)[C@H]2c3nc[nH]c3C[C@H]2[C@@H]1Cl

bond: length (Å)
O1=N2: 1.214
N2-O3: 1.221
N2-C4: 1.517
C4-N5: 1.460
N5=N6: 1.245
N6-C7: 1.405
C7:N8: 1.295
N8:N9: 1.375
N9:N10: 1.252
N10:O11: 1.417
C4-C12: 1.546
C12-S13: 1.827
C12-C14: 1.560
C14-C15: 1.490
C15:N16: 1.374
N16:C17: 1.315
C17:N18: 1.370
N18:C19: 1.370
C19-C20: 1.488
C20-C21: 1.557
C21-C22: 1.522
C22-Cl23: 1.769
C22-C4: 1.529
O11:C7: 1.322
C21-C14: 1.571
C19:C15: 1.354
C12-H24: 1.086
S13-H25: 1.341
C14-H26: 1.088
C17-H27: 1.076
N18-H28: 1.003
C20-H29: 1.090
C20-H30: 1.091
C21-H31: 1.087
C22-H32: 1.090

angle: value (degrees)
O1-N2-O3: 126.2
O1-N2-C4: 116.6
O3-N2-C4: 117.2
N2-C4-N5: 103.7
N2-C4-C12: 110.0
N2-C4-C22: 109.6
N5-C4-C12: 111.7
N5-C4-C22: 118.7
C12-C4-C22: 103.2
C4-N5-N6: 112.2
N5-N6-C7: 112.2
N6-C7-N8: 122.6
N6-C7-O11: 123.4
N8-C7-O11: 114.0

## O=[N+]([O-])[C@]1(NO)[C@H](C(F)F)C[C@H]2NCC[C@H]21

bond: length (Å)
O1=N2: 1.219
N2-O3: 1.220
N2-C4: 1.561
C4-N5: 1.422
N5-O6: 1.433
C4-C7: 1.538
C7-C8: 1.507
C8-F9: 1.358
C8-F10: 1.363
C7-C11: 1.528
C11-C12: 1.530
C12-N13: 1.466
N13-C14: 1.459
C14-C15: 1.521
C15-C16: 1.538
C16-C4: 1.532
C16-C12: 1.555
N5-H17: 1.015
O6-H18: 0.960
C7-H19: 1.092
C8-H20: 1.089
C11-H21: 1.087
C11-H22: 1.091
C12-H23: 1.093
N13-H24: 1.011
C14-H25: 1.098
C14-H26: 1.088
C15-H27: 1.088
C15-H28: 1.089
C16-H29: 1.085

angle: value (degrees)
O1-N2-O3: 125.1
O1-N2-C4: 118.6
O3-N2-C4: 116.2
N2-C4-N5: 109.2
N2-C4-C7: 106.7
N2-C4-C16: 108.4
N5-C4-C7: 112.6
N5-C4-C16: 115.3
C7-C4-C16: 104.2
C4-N5-O6: 107.5
C4-C7-C8: 116.8
C4-C7-C11: 103.4
C8-C7-C11: 113.9
C7-C8-F9: 108.8

## O=[N+]([O-])[C@@]1(NO)[C@H](C(F)F)C[C@H]2NCC[C@H]21

bond: length (Å)
O1=N2: 1.220
N2-O3: 1.219
N2-C4: 1.534
C4-N5: 1.434
N5-O6: 1.429
C4-C7: 1.529
C7-C8: 1.509
C8-F9: 1.359
C8-F10: 1.371
C7-C11: 1.528
C11-C12: 1.528
C12-N13: 1.464
N13-C14: 1.459
C14-C15: 1.521
C15-C16: 1.540
C16-C4: 1.540
C16-C12: 1.555
N5-H17: 1.015
O6-H18: 0.961
C7-H19: 1.090
C8-H20: 1.086
C11-H21: 1.088
C11-H22: 1.088
C12-H23: 1.094
N13-H24: 1.011
C14-H25: 1.088
C14-H26: 1.098
C15-H27: 1.087
C15-H28: 1.090
C16-H29: 1.089

angle: value (degrees)
O1-N2-O3: 125.5
O1-N2-C4: 115.5
O3-N2-C4: 119.0
N2-C4-N5: 108.4
N2-C4-C7: 112.3
N2-C4-C16: 109.7
N5-C4-C7: 114.2
N5-C4-C16: 108.0
C7-C4-C16: 104.0
C4-N5-O6: 109.1
C4-C7-C8: 118.3
C4-C7-C11: 102.0
C8-C7-C11: 114.9
C7-C8-F9: 108.5

## O=[N+]([O-])[C@]1(NO)Cc2cscc21

bond: length (Å)
O1=N2: 1.215
N2-O3: 1.221
N2-C4: 1.538
C4-N5: 1.423
N5-O6: 1.434
C4-C7: 1.560
C7-C8: 1.526
C8:C9: 1.360
C9:S10: 1.729
S10:C11: 1.722
C11:C12: 1.361
C12-C4: 1.515
C12:C8: 1.406
N5-H13: 1.016
O6-H14: 0.960
C7-H15: 1.085
C7-H16: 1.087
C9-H17: 1.077
C11-H18: 1.077

angle: value (degrees)
O1-N2-O3: 125.8
O1-N2-C4: 119.2
O3-N2-C4: 114.9
N2-C4-N5: 110.3
N2-C4-C7: 114.5
N2-C4-C12: 111.0
N5-C4-C7: 116.1
N5-C4-C12: 115.3
C7-C4-C12: 88.1
C4-N5-O6: 106.9
C4-C7-C8: 86.1
C7-C8-C9: 152.8
C7-C8-C12: 93.5
C9-C8-C12: 113.7